## Bonds broken and formed (calculated, gas phase, 298.15 K, bond dissociation enthalpies in kJ/mol, from a machine-learned potential, ±2 kJ/mol)

NCCSCC(=O)O + C -> COC(=O)CSCCN + [H][H]: ΔH 93.6 kJ/mol
  broken: O-H in NCCSCC(=O)O 443.4, C-H in C 438.0
  formed: O-C in COC(=O)CSCCN 352.4, H-H in [H][H] 435.4